# Isomers (calculated, gas phase, 298.15 K)

## C7H12FNO (±0.2 kcal/mol)

isomer: relative enthalpy (kcal/mol)
CC(C)(C)[C@H]1C(=O)N[C@@H]1F: 0.0
CC(C)(C)[C@H]1C(=O)N[C@H]1F: 1.5

## C17H16O (±0.3 kcal/mol)

Cc1ccc(-c2cccc(/C=C/[C@H]3CO3)c2)cc1: 0.0
Cc1ccc(-c2cccc(/C=C\[C@H]3CO3)c2)cc1: 2.0

## C10H15F3O3S (±0.7 kcal/mol)

OC[C@H]1CC[C@@H]2CSCC[C@@]2(OC(F)(F)F)O1: 0.0
OC[C@H](OC(F)(F)F)[C@H]1CC[C@H]2CCS[C@H]2O1: 8.3
CO[C@H]1CC[C@@H]2OCC[C@]2(OC(F)(F)F)CS1: 22.7